**Bonds broken and formed, computed (gas phase, 298.15 K, bond dissociation enthalpies in kJ/mol, ±2 kJ/mol)**

CC(=CN)C1CCC1 + hydrogen fluoride, F -> NF + isopropenylcyclobutane, C=C(C)C1CCC1; broken N-C in CC(=CN)C1CCC1 421.3, F-H in hydrogen fluoride, F 570.3; formed N-F in NF 291.8, C-H in isopropenylcyclobutane, C=C(C)C1CCC1 468.4; ΔH 991.6 - 760.2 = 231.4 kJ/mol